Bond strengths, calculated (isolated molecules, 298.15 K, ±0.02 eV)

Cc1cc(C(=O)O)n[nH]1:

bond: radicals formed; bond dissociation enthalpy (eV)
C-H: [CH2]c1cc(C(=O)O)n[nH]1 + hydrogen atom ([H]); 3.965
N-H: CC1=CC(C(=O)O)=N[N]1 + hydrogen atom ([H]); 4.645
C-O: Cc1cc([C]=O)n[nH]1 + hydroxyl radical ([OH]); 4.756
O-H: Cc1cc(C([O])=O)n[nH]1 + hydrogen atom ([H]); 4.798
C-C: Cc1c[c]n[nH]1 + O=[C]O; 4.811
C-C: methyl radical ([CH3]) + O=C(O)c1c[c][nH]n1; 4.883
C-H: Cc1[c]c(C(=O)O)n[nH]1 + hydrogen atom ([H]); 5.310

C=C(C=CC(=O)OC)CN:

C-N: [CH2]C(=C)C=CC(=O)OC + amino radical ([NH2]); 3.210
C-H: C=C([CH]N)C=CC(=O)OC + hydrogen atom ([H]); 3.456
C-C: C=[C]C=CC(=O)OC + [CH2]N; 3.540
C-O: C=C(C=CC([O])=O)CN + methyl radical ([CH3]); 3.803
C-H: [CH2]OC(=O)C=CC(=C)CN + hydrogen atom ([H]); 4.291
C-O: C=C(C=C[C]=O)CN + methoxy radical (C[O]); 4.323
N-H: C=C(C=CC(=O)OC)C[NH] + hydrogen atom ([H]); 4.333
C-H: C=C([C]=CC(=O)OC)CN + hydrogen atom ([H]); 4.525
C-C: [CH]=CC(=C)CN + CO[C]=O; 4.610
C-H: C=C(C=[C]C(=O)OC)CN + hydrogen atom ([H]); 4.864
C-H: [CH]=C(C=CC(=O)OC)CN + hydrogen atom ([H]); 4.883
C-C: C=[C]CN + [CH]=CC(=O)OC; 5.006

COC(=O)C1CCCC(N(C)C)O1:

C-N: C[N]C1CCCC(C(=O)OC)O1 + methyl radical ([CH3]); 3.475
C-N: COC(=O)C1CCC[CH]O1 + C[N]C; 3.545
C-O: methyl radical ([CH3]) + CN(C)C1CCCC(C([O])=O)O1; 3.770
C-H: COC(=O)[C]1CCCC(N(C)C)O1 + hydrogen atom ([H]); 3.786
C-C: CO[C]=O + CN(C)C1CCC[CH]O1; 3.801
C-H: COC(=O)C1CCC[C](N(C)C)O1 + hydrogen atom ([H]); 4.018
C-H: [CH2]N(C)C1CCCC(C(=O)OC)O1 + hydrogen atom ([H]); 4.090
C-O: methoxy radical (C[O]) + CN(C)C1CCCC([C]=O)O1; 4.294
C-H: COC(=O)C1C[CH]CC(N(C)C)O1 + hydrogen atom ([H]); 4.304
C-H: [CH2]OC(=O)C1CCCC(N(C)C)O1 + hydrogen atom ([H]); 4.314
C-H: COC(=O)C1CC[CH]C(N(C)C)O1 + hydrogen atom ([H]); 4.322
C-H: COC(=O)C1[CH]CCC(N(C)C)O1 + hydrogen atom ([H]); 4.377

N=C(N)Cc1ccncc1:

C-C: N=[C]N + [CH2]c1ccncc1; 3.404
C-H: N=C(N)[CH]c1ccncc1 + hydrogen atom ([H]); 3.767
N-H: [N]=C(N)Cc1ccncc1 + hydrogen atom ([H]); 4.156
C-C: [CH2]C(=N)N + [c]1ccncc1; 4.158
C-N: N=[C]Cc1ccncc1 + amino radical ([NH2]); 4.242
N-H: [NH]C(=N)Cc1ccncc1 + hydrogen atom ([H]); 4.392
C-H: N=C(N)Cc1c[c]ncc1 + hydrogen atom ([H]); 4.652
C-H: N=C(N)Cc1[c]cncc1 + hydrogen atom ([H]); 4.915

CC(=O)CC=CC(=O)CN(C)C:

C-C: acetyl radical (C[C]=O) + [CH2]C=CC(=O)CN(C)C; 2.819
C-N: [CH2]C(=O)C=CCC(C)=O + C[N]C; 3.171
C-C: CC(=O)CC=C[C]=O + [CH2]N(C)C; 3.235
C-H: CC(=O)CC=CC(=O)[CH]N(C)C + hydrogen atom ([H]); 3.378
C-N: C[N]CC(=O)C=CCC(C)=O + methyl radical ([CH3]); 3.430
C-H: CC(=O)[CH]C=CC(=O)CN(C)C + hydrogen atom ([H]); 3.468
C-C: methyl radical ([CH3]) + CN(C)CC(=O)C=CC[C]=O; 3.696
C-H: [CH2]N(C)CC(=O)C=CCC(C)=O + hydrogen atom ([H]); 4.034
C-C: [CH]=CCC(C)=O + CN(C)C[C]=O; 4.120
C-C: [CH2]C(C)=O + [CH]=CC(=O)CN(C)C; 4.133
C-H: [CH2]C(=O)CC=CC(=O)CN(C)C + hydrogen atom ([H]); 4.188
C-H: CC(=O)C[C]=CC(=O)CN(C)C + hydrogen atom ([H]); 4.648
C-H: CC(=O)CC=[C]C(=O)CN(C)C + hydrogen atom ([H]); 4.732

C=C(C)C=CN(C)Cc1ccc(N)cc1:

C-N: C=C(C)C=C[N]C + [CH2]c1ccc(N)cc1; 2.244
C-N: C=C(C)C=C[N]Cc1ccc(N)cc1 + methyl radical ([CH3]); 2.811
C-H: C=C(C)C=CN(C)[CH]c1ccc(N)cc1 + hydrogen atom ([H]); 3.611
C-H: [CH2]C(=C)C=CN(C)Cc1ccc(N)cc1 + hydrogen atom ([H]); 3.928
N-H: C=C(C)C=CN(C)Cc1ccc([NH])cc1 + hydrogen atom ([H]); 3.930
C-H: [CH2]N(C=CC(=C)C)Cc1ccc(N)cc1 + hydrogen atom ([H]); 3.933
C-C: C=[C]C=CN(C)Cc1ccc(N)cc1 + methyl radical ([CH3]); 4.017
C-C: [CH2]N(C)C=CC(=C)C + Nc1cc[c]cc1; 4.074
C-N: [CH]=CC(=C)C + C[N]Cc1ccc(N)cc1; 4.244
C-N: C=C(C)C=CN(C)Cc1cc[c]cc1 + amino radical ([NH2]); 4.521
C-H: C=C(C)C=[C]N(C)Cc1ccc(N)cc1 + hydrogen atom ([H]); 4.576
C-H: C=C(C)[C]=CN(C)Cc1ccc(N)cc1 + hydrogen atom ([H]); 4.600
C-H: C=C(C)C=CN(C)Cc1[c]cc(N)cc1 + hydrogen atom ([H]); 4.862
C-H: [CH]=C(C)C=CN(C)Cc1ccc(N)cc1 + hydrogen atom ([H]); 4.902
C-H: C=C(C)C=CN(C)Cc1c[c]c(N)cc1 + hydrogen atom ([H]); 4.905
C-C: C=[C]C + [CH]=CN(C)Cc1ccc(N)cc1; 5.006

O=[N+]([O-])OCCCc1ccccc1:

N-O: O=[N+][O-] + [O]CCCc1ccccc1; 1.821
C-C: [CH2]CO[N+](=O)[O-] + benzyl radical ([CH2]c1ccccc1); 3.437
C-O: [O][N+](=O)[O-] + [CH2]CCc1ccccc1; 3.660
C-H: O=[N+]([O-])OCC[CH]c1ccccc1 + hydrogen atom ([H]); 3.839
C-C: [CH2]O[N+](=O)[O-] + [CH2]Cc1ccccc1; 3.980
C-H: O=[N+]([O-])O[CH]CCc1ccccc1 + hydrogen atom ([H]); 4.292
C-H: O=[N+]([O-])OC[CH]Cc1ccccc1 + hydrogen atom ([H]); 4.335
C-C: [CH2]CCO[N+](=O)[O-] + phenyl radical ([c]1ccccc1); 4.507
C-H: O=[N+]([O-])OCCCc1[c]cccc1 + hydrogen atom ([H]); 4.873
C-H: O=[N+]([O-])OCCCc1c[c]ccc1 + hydrogen atom ([H]); 4.889
C-H: O=[N+]([O-])OCCCc1cc[c]cc1 + hydrogen atom ([H]); 4.902